## Computed bond strengths (gas phase, 298.15 K, machine-learned potential, ±2 kJ/mol)

### COCCC([SiH3])=S

| bond | radicals formed | bond dissociation enthalpy (kJ/mol) |
| --- | --- | --- |
| C-C | [CH2]OC + [CH2]C([SiH3])=S | 281.5 |
| C-Si | COCC[C]=S + [SiH3] | 325.6 |
| C-C | [CH2]COC + [SiH3][C]=S | 328.4 |
| C-H | COC[CH]C([SiH3])=S + [H] | 337.9 |
| C-O | [CH3] + [O]CCC([SiH3])=S | 355.7 |
| C-O | C[O] + [CH2]CC([SiH3])=S | 362.8 |
| Si-H | COCCC([SiH2])=S + [H] | 369.4 |
| C-H | CO[CH]CC([SiH3])=S + [H] | 393.7 |
| C-H | [CH2]OCCC([SiH3])=S + [H] | 405.2 |

### COc1ccc(C(=S)C[Si](C)(C)C)cc1

| bond | radicals formed | bond dissociation enthalpy (kJ/mol) |
| --- | --- | --- |
| C-O | [CH3] + C[Si](C)(C)CC(=S)c1ccc([O])cc1 | 267.9 |
| C-Si | [CH2]C(=S)c1ccc(OC)cc1 + C[Si](C)C | 325.4 |
| C-C | COc1ccc([C]=S)cc1 + [CH2][Si](C)(C)C | 348.8 |
| C-H | COc1ccc(C(=S)[CH][Si](C)(C)C)cc1 + [H] | 365.3 |
| C-Si | COc1ccc(C(=S)C[Si](C)C)cc1 + [CH3] | 384.9 |
| C-H | [CH2]Oc1ccc(C(=S)C[Si](C)(C)C)cc1 + [H] | 409.9 |
| C-C | COc1cc[c]cc1 + C[Si](C)(C)C[C]=S | 417.3 |
| C-H | [CH2][Si](C)(C)CC(=S)c1ccc(OC)cc1 + [H] | 424.9 |
| C-O | C[O] + C[Si](C)(C)CC(=S)c1cc[c]cc1 | 431.4 |
| C-H | COc1c[c]c(C(=S)C[Si](C)(C)C)cc1 + [H] | 461.0 |
| C-H | COc1[c]cc(C(=S)C[Si](C)(C)C)cc1 + [H] | 470.2 |

### COc1ccc(CC=S)cc1

| bond | radicals formed | bond dissociation enthalpy (kJ/mol) |
| --- | --- | --- |
| C-O | [CH3] + [O]c1ccc(CC=S)cc1 | 271.3 |
| C-H | COc1ccc([CH]C=S)cc1 + [H] | 302.5 |
| C-C | [CH2]c1ccc(OC)cc1 + [CH]=S | 303.7 |
| C-C | COc1cc[c]cc1 + [CH2]C=S | 351.4 |
| C-H | COc1ccc(C[C]=S)cc1 + [H] | 387.0 |
| C-H | [CH2]Oc1ccc(CC=S)cc1 + [H] | 408.7 |
| C-O | C[O] + S=CCc1cc[c]cc1 | 426.7 |
| C-H | COc1c[c]c(CC=S)cc1 + [H] | 470.4 |
| C-H | COc1[c]cc(CC=S)cc1 + [H] | 471.0 |